**Calculated enthalpies of isomers of C9H14O2 (gas phase, 298.15 K, ±2 kJ/mol)**

isomer: enthalpy above the lowest of these (kJ/mol)
CC(=O)[C@H]1CCC[C@@H]1C(C)=O: 0.0
CC(=O)[C@H]1CCCC[C@@H]1C=O: 4.9
O=C(O)[C@H]1CCC[C@@H]1C1CC1: 27.9
C=C[C@H]1CCC[C@H]1OC(C)=O: 28.7